# Computed bond lengths and angles (isolated molecules, atoms numbered as in the SMILES, hydrogens last)

## CC(=O)n1nnc(S)c1NN

bond: length (Å)
C1-C2: 1.495
C2=O3: 1.209
C2-N4: 1.404
N4:N5: 1.386
N5:N6: 1.277
N6:C7: 1.377
C7-S8: 1.747
C7:C9: 1.385
C9-N10: 1.357
N10-N11: 1.407
C9:N4: 1.373

angle: value (degrees)
C1-C2-O3: 125.0
C1-C2-N4: 115.3
O3-C2-N4: 119.7
C2-N4-N5: 121.0
C2-N4-C9: 128.8
N5-N4-C9: 110.2
N4-N5-N6: 107.1
N5-N6-C7: 110.7
N6-C7-S8: 121.4
N6-C7-C9: 108.1
S8-C7-C9: 130.5
C7-C9-N10: 133.7
C7-C9-N4: 103.9
N10-C9-N4: 122.3

## C=C[C@H](N/C=C\C(C)C)C1CCC1

bond: length (Å)
C1=C2: 1.332
C2-C3: 1.498
C3-N4: 1.461
N4-C5: 1.395
C5=C6: 1.340
C6-C7: 1.501
C7-C8: 1.526
C7-C9: 1.530
C3-C10: 1.516
C10-C11: 1.543
C11-C12: 1.545
C12-C13: 1.545
C13-C10: 1.549

angle: value (degrees)
C1-C2-C3: 124.1
C2-C3-N4: 110.4
C2-C3-C10: 110.5
N4-C3-C10: 108.4
C3-N4-C5: 116.9
N4-C5-C6: 126.3
C5-C6-C7: 125.8
C6-C7-C8: 110.6
C6-C7-C9: 111.1
C8-C7-C9: 110.5
C3-C10-C11: 118.2
C3-C10-C13: 118.2
C11-C10-C13: 88.3
C10-C11-C12: 88.3